A relaxed molecule: calculated positions (pm); atoms in the order of the SMILES, hydrogens last

Nc1ccc(C[C@H](CO)c2cccs2)cc1:

Positions:
N1 405.8 233.8 17.3
C2 297.2 150.1 44.7
C3 214.1 174.6 154.1
C4 110.2 87.6 184.3
C5 85.8 -26.0 107.3
C6 -31.0 -115.6 137.3
C7 -162.3 -64.9 74.8
C8 -278.7 -153.5 118.0
O9 -403.6 -107.0 71.1
C10 -153.1 -55.3 -74.5
C11 -144.4 57.4 -151.3
C12 -131.3 30.0 -290.4
C13 -130.7 -103.7 -317.1
S14 -145.6 -196.5 -173.7
C15 169.5 -49.9 -1.6
C16 273.9 36.3 -32.6
H17 393.7 328.4 49.8
H18 435.1 232.5 -78.9
H19 231.9 261.5 216.2
H20 47.1 108.7 269.8
H21 -45.2 -123.2 245.3
H22 -10.8 -216.5 100.4
H23 -181.3 36.3 111.5
H24 -285.5 -154.1 226.7
H25 -260.3 -256.5 85.2
H26 -398.6 -102.2 -24.7
H27 -145.8 156.6 -108.7
H28 -123.4 105.9 -366.7
H29 -123.3 -152.6 -412.7
H30 152.7 -137.0 -63.5
H31 338.0 15.1 -117.2

C7 [C@H]: H23, C8, C10 anticlockwise seen from C6